## Bond dissociation enthalpies, calculated (gas phase, 298.15 K, ±0.5 kcal/mol)

### COc1cc(C(N)=O)no1

bond: radicals formed; bond dissociation enthalpy (kcal/mol)
C-H: COc1[c]c(C(N)=O)no1 + [H]; 123.5
N-H: COc1cc(C([NH])=O)no1 + [H]; 116.2
C-O: C[O] + NC(=O)c1c[c]on1; 110.4
C-C: COc1c[c]no1 + N[C]=O; 105.9
C-N: COc1cc([C]=O)no1 + [NH2]; 103.9
C-H: [CH2]Oc1cc(C(N)=O)no1 + [H]; 100.3
C-O: [CH3] + NC(=O)c1cc([O])on1; 57.2

### O=C(CCF)CC(O)B(O)O

B-O: O=C(CCF)CC(O)[B]O + [OH]; 152.9
O-H: [O]B(O)C(O)CC(=O)CCF + [H]; 117.7
C-F: [CH2]CC(=O)CC(O)B(O)O + [F]; 110.2
O-H: [O]C(CC(=O)CCF)B(O)O + [H]; 101.4
C-B: O=C(C[CH]O)CCF + O[B]O; 97.3
C-H: O=C(C[CH]F)CC(O)B(O)O + [H]; 97.2
C-H: O=C([CH]CF)CC(O)B(O)O + [H]; 90.8
C-O: O=C(C[CH]B(O)O)CCF + [OH]; 89.5
C-H: O=C([CH]C(O)B(O)O)CCF + [H]; 89.0
C-C: O=[C]CCF + [CH2]C(O)B(O)O; 84.0
C-C: [CH2]C(=O)CC(O)B(O)O + [CH2]F; 82.9
C-H: O=C(CCF)C[C](O)B(O)O + [H]; 82.5
C-C: O=[C]CC(O)B(O)O + [CH2]CF; 82.4
C-C: [CH2]C(=O)CCF + O[CH]B(O)O; 71.4

### CC=CC=CSC

C-C: [CH]=CC + [CH]=CSC; 117.2
C-H: C[C]=CC=CSC + [H]; 108.7
C-H: CC=CC=[C]SC + [H]; 103.3
C-H: CC=C[C]=CSC + [H]; 102.4
C-C: [CH3] + [CH]=CC=CSC; 101.1
C-H: CC=[C]C=CSC + [H]; 99.2
C-H: [CH2]SC=CC=CC + [H]; 93.6
C-S: [CH]=CC=CC + C[S]; 85.9
C-H: [CH2]C=CC=CSC + [H]; 80.1
C-S: CC=CC=C[S] + [CH3]; 62.6

### C#CCSCc1ccccc1

C-H: [C]#CCSCc1ccccc1 + [H]; 133.1
C-C: [C]#C + [CH2]SCc1ccccc1; 117.8
C-H: C#CCSCc1[c]cccc1 + [H]; 113.1
C-H: C#CCSCc1cc[c]cc1 + [H]; 112.9
C-H: C#CCSCc1c[c]ccc1 + [H]; 112.6
C-C: C#CCS[CH2] + [c]1ccccc1; 97.8
C-H: C#CCS[CH]c1ccccc1 + [H]; 85.7
C-H: C#C[CH]SCc1ccccc1 + [H]; 85.2
C-S: C#CC[S] + [CH2]c1ccccc1; 64.8
C-S: C#C[CH2] + [S]Cc1ccccc1; 64.0